Computed vibrations of CO[C@H]1C[C@@H](C)CCC1=O, C8H14O2 (isolated molecules, harmonic)

Vibrational wavenumbers, cm⁻¹: 78, 105, 137, 179, 203, 236, 238, 294, 297, 369, 393, 432, 490, 500, 605, 714, 753, 832, 865, 924, 944, 979, 1020, 1024, 1068, 1085, 1119, 1140, 1158, 1183, 1195, 1201, 1247, 1259, 1275, 1305, 1327, 1343, 1352, 1385, 1395, 1406, 1416, 1477, 1480, 1492, 1497, 1504, 1507, 1508, 1523, 1784, 2940, 3000, 3004, 3025, 3031, 3033, 3035, 3081, 3092, 3094, 3106, 3114, 3120, 3149
Zero-point energy: 133.0 kcal/mol
Entropy at 298.15 K (vibrations below 60 cm^-1 counted as 60): 412.2 J/(mol K)
Rotational constants (GHz): 2.228, 0.959, 0.729